# Calculated electron affinities of radicals (gas phase, 298.15 K, machine-learned potential, ±0.5 kcal/mol)

radical: anion; electron affinity (kcal/mol)
C=C(C)C1=N[N]C(N)=N1: C=C(C)c1n[n-]c(N)n1; 59.5